Conformers (calculated, isolated molecules, atoms numbered as in the SMILES, hydrogens last, ±0.1 kcal/mol)

**O=[N+]([O-])CCCc1ccc(F)cc1**

conformer,shape,relative energy (kcal/mol)
1,O1-N2-C4-C5 115°; N2-C4-C5-C6 -63°; C4-C5-C6-C7 -65°; C5-C6-C7-C8 100°,0.00
2,O1-N2-C4-C5 57°; N2-C4-C5-C6 60°; C4-C5-C6-C7 179°; C5-C6-C7-C8 90°,0.96
3,O1-N2-C4-C5 -92°; N2-C4-C5-C6 178°; C4-C5-C6-C7 60°; C5-C6-C7-C8 70°,1.41
4,O1-N2-C4-C5 87°; N2-C4-C5-C6 -180°; C4-C5-C6-C7 -180°; C5-C6-C7-C8 89°,1.75
5,O1-N2-C4-C5 -43°; N2-C4-C5-C6 -76°; C4-C5-C6-C7 66°; C5-C6-C7-C8 75°,1.98

**O=C[C@@H]1[C@@H]2N[C@@H](O)C[C@H]2O[C@H]1CCO**

conformer,shape,relative energy (kcal/mol)
1,O1-C2-C3-C4 102°; N5-C6-O7-H20 -85°; O10-C11-C12-C13 -55°; C11-C12-C13-O14 74°; C12-C13-O14-H29 -49°; hydrogen bond O14-H···O10 1.99 Å,0.00
2,O1-C2-C3-C4 0°; N5-C6-O7-H20 -47°; O10-C11-C12-C13 57°; C11-C12-C13-O14 -73°; C12-C13-O14-H29 44°; hydrogen bond N5-H···O1 2.25 Å; hydrogen bond O14-H···O10 1.99 Å,0.27
3,O1-C2-C3-C4 86°; N5-C6-O7-H20 -50°; O10-C11-C12-C13 -55°; C11-C12-C13-O14 74°; C12-C13-O14-H29 -50°; hydrogen bond O14-H···O10 1.99 Å,0.47
4,O1-C2-C3-C4 -2°; N5-C6-O7-H20 -45°; O10-C11-C12-C13 -158°; C11-C12-C13-O14 -58°; C12-C13-O14-H29 -176°; hydrogen bond N5-H···O1 2.25 Å,0.72
5,O1-C2-C3-C4 88°; N5-C6-O7-H20 -50°; O10-C11-C12-C13 57°; C11-C12-C13-O14 -72°; C12-C13-O14-H29 43°; hydrogen bond O14-H···O10 1.97 Å,0.77

**O=C[C@@H]1[C@@H]2N[C@H](O)C[C@H]2O[C@@H]1CCO**

conformer,shape,relative energy (kcal/mol)
1,O1-C2-C3-C4 -143°; N5-C6-O7-H20 31°; O10-C11-C12-C13 58°; C11-C12-C13-O14 -72°; C12-C13-O14-H29 46°; hydrogen bond O14-H···O10 1.99 Å,0.00
2,O1-C2-C3-C4 -159°; N5-C6-O7-H20 30°; O10-C11-C12-C13 -41°; C11-C12-C13-O14 75°; C12-C13-O14-H29 -50°; hydrogen bond O14-H···O10 2.00 Å,1.60
3,O1-C2-C3-C4 -144°; N5-C6-O7-H20 24°; O10-C11-C12-C13 66°; C11-C12-C13-O14 64°; C12-C13-O14-H29 71°,1.80
4,O1-C2-C3-C4 -145°; N5-C6-O7-H20 27°; O10-C11-C12-C13 63°; C11-C12-C13-O14 -178°; C12-C13-O14-H29 -62°,2.49
5,O1-C2-C3-C4 7°; N5-C6-O7-H20 67°; O10-C11-C12-C13 57°; C11-C12-C13-O14 -73°; C12-C13-O14-H29 47°; hydrogen bond N5-H···O1 2.29 Å; hydrogen bond O14-H···O10 1.98 Å,2.62

**O=C[C@@H]1[C@@H]2N[C@H](O)C[C@H]2O[C@H]1CCO**

conformer,shape,relative energy (kcal/mol)
1,O1-C2-C3-C4 97°; N5-C6-O7-H20 -30°; O10-C11-C12-C13 -54°; C11-C12-C13-O14 75°; C12-C13-O14-H29 -51°; hydrogen bond O14-H···O10 1.99 Å,0.00
2,O1-C2-C3-C4 97°; N5-C6-O7-H20 -29°; O10-C11-C12-C13 59°; C11-C12-C13-O14 -70°; C12-C13-O14-H29 38°; hydrogen bond O14-H···O10 1.95 Å,0.10
3,O1-C2-C3-C4 98°; N5-C6-O7-H20 -30°; O10-C11-C12-C13 -161°; C11-C12-C13-O14 -63°; C12-C13-O14-H29 178°,1.32
4,O1-C2-C3-C4 100°; N5-C6-O7-H20 -29°; O10-C11-C12-C13 59°; C11-C12-C13-O14 70°; C12-C13-O14-H29 75°,1.78
5,O1-C2-C3-C4 99°; N5-C6-O7-H20 -31°; O10-C11-C12-C13 -58°; C11-C12-C13-O14 179°; C12-C13-O14-H29 66°,2.51

**COc1nc(NC(C)=O)c[nH]1**

conformer,shape,relative energy (kcal/mol)
1,C1-O2-C3-N4 0°; N4-C5-N6-C7 -179°; C5-N6-C7-C8 178°,0.00
2,C1-O2-C3-N4 0°; N4-C5-N6-C7 -179°; C5-N6-C7-C8 -1°,3.90
3,C1-O2-C3-N4 -179°; N4-C5-N6-C7 179°; C5-N6-C7-C8 -179°,5.09
4,C1-O2-C3-N4 0°; N4-C5-N6-C7 0°; C5-N6-C7-C8 -1°,5.35

**C[C@@H]1CCCS[C@@H]1CCl**

conformer,shape,relative energy (kcal/mol)
1,S6-C7-C8-Cl9 177°; C1 on C2 axial; C8 on C7 equatorial,0.00
2,S6-C7-C8-Cl9 70°; C1 on C2 axial; C8 on C7 equatorial,1.57
3,S6-C7-C8-Cl9 64°; C1 on C2 equatorial; C8 on C7 axial,1.77
4,S6-C7-C8-Cl9 -52°; C1 on C2 axial; C8 on C7 equatorial,3.29
5,S6-C7-C8-Cl9 176°,4.40